**Calculated proton affinities (gas phase, 298.15 K, ±1.9 kJ/mol)**

C1CSC2CCNC2C1

ion formed: atom, proton affinity (kJ/mol)
C1CSC2CC[NH2+]C2C1: N, 968.8
C1C[SH+]C2CCNC2C1: S, 888.8

OC1C2CCCC12

[OH2+]C1C2CCCC12: O, 784.6

[O-][O+]=Cc1cccs1

[O-][OH+2]=Cc1cccs1: O, 691.0